# Geometry (calculated, isolated molecules, Å, at the energy minimum)

32
C9H17NO4S
C 0.18 0.43 1.64
O 1.67 2.24 1.07
H -0.24 1.22 2.27
H -0.89 2.45 0.19
H -1.44 -2.27 0.98
H 2.22 0.70 2.26
C -0.66 1.61 -0.47
O -1.14 -0.32 -2.79
H 2.08 0.27 0.56
H -1.84 -3.39 -2.11
H -1.74 0.21 0.73
H -0.13 -3.08 0.08
C 1.71 2.58 -0.31
S -1.48 -1.23 -1.73
C 0.12 -0.86 2.44
H 1.54 3.65 -0.33
C -0.42 -2.16 0.59
H -0.79 -2.70 -3.22
C -0.70 0.33 0.39
H 2.72 2.39 -0.70
O -2.81 -1.28 -1.20
H -1.45 1.56 -1.21
C -0.36 -0.97 -0.37
H -0.90 -1.02 2.82
H 0.51 2.48 -2.06
H 1.08 0.93 -1.56
N -1.08 -2.74 -2.26
C 1.62 0.86 1.36
C 0.68 1.86 -1.17
H 0.81 -0.84 3.28
O 0.49 -1.98 1.65
H 0.63 -0.94 -0.82

Structure: NS(=O)(=O)[C@@H]1COC[C@H]2COCCC[C@H]21

17
C3H8N2O3S
H -0.97 -0.22 -1.37
H 0.28 -1.94 -0.70
H -1.41 0.71 1.41
H -2.50 -0.32 0.46
N 0.51 -1.13 -0.15
S 0.31 1.51 -0.45
H 2.12 0.68 -1.43
N 1.45 1.41 -1.61
O 1.00 1.67 0.79
C 0.33 -1.44 1.26
C -1.48 -0.18 0.79
O -0.67 2.45 -0.89
O -1.07 -1.34 1.50
C -0.49 -0.10 -0.41
H 1.06 1.40 -2.54
H 0.87 -0.71 1.86
H 0.65 -2.45 1.49

Structure: NS(=O)(=O)[C@@H]1COCN1

19
C4H9NO4S
H 0.05 -0.62 -1.40
O 1.80 1.50 -1.59
H 0.50 -1.83 0.71
N 2.69 -0.54 -0.48
H -3.41 -0.89 0.59
H -0.04 -0.41 1.65
H 3.22 -0.54 -1.34
S 1.66 0.73 -0.40
C -2.43 -0.44 0.63
C 0.07 -0.05 -0.47
C -1.03 1.02 -0.50
O 1.80 1.32 0.89
H -0.93 1.67 0.37
H -0.97 1.62 -1.40
O -2.29 0.38 -0.49
H -2.30 0.16 1.54
H 3.28 -0.59 0.34
C -0.18 -0.98 0.72
O -1.49 -1.49 0.64

Structure: NS(=O)(=O)C1COCOC1